Isomers (computed, isolated molecules, 298.15 K)

C10H15BrN3O3PS (±1.2 kJ/mol)

isomer: enthalpy above the lowest of these (kJ/mol)
CP(C)[C@H](O[C@@]1(S)C[C@H](C(=O)Br)CN1)c1ncno1: 8
CP(C)[C@H](O[C@@]1(S)C[C@@H](C(=O)Br)CN1)c1ncno1: 4
CP(C)[C@H](O[C@]1(S)C[C@H](C(=O)Br)CN1)c1ncno1: 3
CP(C)[C@H](O[C@]1(S)C[C@@H](C(=O)Br)CN1)c1ncno1: 0

C13H13F3 (±1.1 kJ/mol)

C=CC[C@H]1C[C@H]1c1ccc(C(F)(F)F)cc1: 6
C=CC[C@H]1C[C@@H]1c1ccc(C(F)(F)F)cc1: 0

C12H16BClO2 (±1.1 kJ/mol)

OB(O)[C@@H]1CC[C@H](c2ccc(Cl)cc2)CC1: 1
OB(O)[C@@H]1CC[C@@H](c2ccc(Cl)cc2)CC1: 0

C9H11NOS (±0.9 kJ/mol)

CN(/C=C\c1cccs1)CC=O: 14
CN(/C=C/c1cccs1)CC=O: 0

C8H9NO2 (±0.9 kJ/mol)

O[C@H]1C[N@@]1Oc1ccccc1: 7
O[C@H]1C[N@]1Oc1ccccc1: 0

C14H15NOS (±3 kJ/mol)

C[S@](=O)[C@H](c1ccccc1)c1ccc(N)cc1: 85
Cc1ccc(CC(=N)OCc2cccs2)cc1: 68
O=CN(CCc1ccccc1)Cc1cccs1: 43
N#C[C@H]1CCS[C@@H](CC(=O)c2ccccc2)C1: 35
CC(C)c1ccccc1NC(=O)c1cccs1: 0